Tautomers (computed, gas phase, 298.15 K, ±0.6 kcal/mol)

tautomer A: tautomer B; ΔH (A to B) (kcal/mol); ΔG (A to B) (kcal/mol); B at equilibrium (%)
OC(=CF)Nc1cccc(Cl)c1: O=C(CF)Nc1cccc(Cl)c1; -27.5; -27.2; >99
OC(CF)=Nc1cccc(Cl)c1: O=C(CF)Nc1cccc(Cl)c1; -14.9; -14.6; >99
OC1=CC(=NC(O)=CF)C=CC1: O=C(CF)Nc1cccc(O)c1; -44.8; -44.6; >99
OC1=CC=CC(=NC(O)=CF)C1: O=C(CF)Nc1cccc(O)c1; -47.3; -47.1; >99
O=C1C=CCC(=NC(O)=CF)C1: O=C(CF)Nc1cccc(O)c1; -44.3; -43.8; >99
O=C1C=CC=C(N=C(O)CF)C1: O=C(CF)Nc1cccc(O)c1; -32.1; -30.9; >99
OC=C(O)Nc1cccc(Br)c1: O=C(CO)Nc1cccc(Br)c1; -23.0; -23.4; >99
O=CC(O)Nc1cccc(Br)c1: O=C(CO)Nc1cccc(Br)c1; -16.4; -17.0; >99
OCC(O)=Nc1cccc(Br)c1: O=C(CO)Nc1cccc(Br)c1; -11.2; -11.8; >99
O=CC(O)Nc1cccc(C(=O)O)c1: O=C(CO)Nc1cccc(C(=O)O)c1; -16.7; -16.7; >99
O=C(O)c1cccc(NC(O)=CO)c1: O=C(CO)Nc1cccc(C(=O)O)c1; -22.9; -22.9; >99
O=C(O)c1cccc(N=C(O)CO)c1: O=C(CO)Nc1cccc(C(=O)O)c1; -11.3; -11.4; >99
OCC(O)=Nc1cccc(C2CC2)c1: O=C(CO)Nc1cccc(C2CC2)c1; -11.2; -11.6; >99
OC=C(O)Nc1cccc(C2CC2)c1: O=C(CO)Nc1cccc(C2CC2)c1; -23.7; -23.8; >99
O=CC(O)Nc1cccc(C2CC2)c1: O=C(CO)Nc1cccc(C2CC2)c1; -17.1; -17.4; >99
OCC(O)=Nc1cccc(Cc2ccccc2)c1: O=C(CO)Nc1cccc(Cc2ccccc2)c1; -11.1; -11.4; >99
OC=C(O)Nc1cccc(Cc2ccccc2)c1: O=C(CO)Nc1cccc(Cc2ccccc2)c1; -23.4; -23.4; >99
O=CC(O)Nc1cccc(Cc2ccccc2)c1: O=C(CO)Nc1cccc(Cc2ccccc2)c1; -16.8; -17.0; >99